## Geometry and vibrations, calculated (gas phase, Å, at the energy minimum)

### C=CC[C@H](C=O)/C=C/CC, C9H14O

24
C9H14O
O 2.94 -2.04 -1.22
C 1.01 1.78 -1.05
H -3.09 0.72 0.45
H 2.72 3.00 -0.95
C 2.22 -1.79 -0.29
H 1.65 -0.09 0.82
H 1.37 0.03 -2.21
C -0.05 -0.94 -0.10
H -2.45 -1.95 1.79
C 1.39 -0.53 -0.15
H -2.94 0.48 2.18
H 1.10 3.86 -0.74
C -2.29 -1.22 1.00
C 1.64 2.94 -0.90
H -2.56 -1.70 0.06
C -3.20 -0.01 1.25
H 2.77 0.62 -1.34
C 1.69 0.47 -1.27
H 2.12 -2.50 0.55
C -0.85 -0.82 0.96
H -4.24 -0.32 1.30
H -0.08 1.76 -0.99
H -0.44 -0.39 1.87
H -0.46 -1.36 -1.02

Harmonic vibrations (cm^-1): 34, 55, 64, 83, 115, 133, 168, 190, 253, 299, 318, 377, 452, 455, 475, 648, 694, 780, 836, 866, 889, 915, 937, 966, 995, 1016, 1020, 1037, 1060, 1098, 1130, 1142, 1189, 1230, 1269, 1283, 1302, 1323, 1330, 1337, 1367, 1381, 1414, 1414, 1461, 1485, 1491, 1506, 1513, 1694, 1714, 1777, 2922, 3020, 3034, 3039, 3040, 3078, 3095, 3115, 3121, 3123, 3129, 3141, 3153, 3235
Zero-point energy: 5.655 eV
Entropy at 298.15 K (vibrations below 60 cm^-1 counted as 60): 459.4 J/(mol K)
Rotational constants (GHz): 1.430, 0.757, 0.520

### C=CC[C@H](C=O)/C=C\CC, C9H14O

24
C9H14O
H -1.61 -1.47 -2.45
O 3.29 -0.94 -0.74
C 0.69 0.79 2.19
H 1.09 1.62 -1.20
C -1.97 -0.05 -0.86
C -2.42 -0.85 -2.08
H -2.73 -0.18 -2.88
H 1.68 -1.41 -1.85
H 1.09 -0.54 3.77
H -2.81 0.52 -0.46
C -0.87 0.91 -1.21
H 2.31 -0.51 1.69
C 0.42 0.83 -0.87
H -3.27 -1.49 -1.83
H -1.65 -0.73 -0.07
C 2.10 -0.93 -0.95
C 1.08 -0.25 -0.06
H -1.17 1.76 -1.81
C 0.49 0.28 3.40
H 0.34 -1.02 0.19
H 2.42 1.08 0.96
H -0.27 0.68 4.06
H 0.07 1.61 1.85
C 1.72 0.28 1.23

Harmonic vibrations (cm^-1): 15, 29, 66, 76, 99, 158, 173, 214, 272, 298, 342, 361, 431, 538, 554, 653, 700, 769, 802, 825, 890, 898, 938, 964, 1006, 1013, 1021, 1038, 1042, 1097, 1108, 1140, 1181, 1235, 1273, 1281, 1304, 1307, 1323, 1346, 1365, 1412, 1413, 1439, 1461, 1486, 1498, 1506, 1516, 1694, 1704, 1777, 2918, 3036, 3038, 3042, 3046, 3089, 3095, 3117, 3121, 3129, 3141, 3151, 3154, 3236
Zero-point energy: 5.664 eV
Entropy at 298.15 K (vibrations below 60 cm^-1 counted as 60): 455.9 J/(mol K)
Rotational constants (GHz): 1.363, 0.864, 0.600

### C=CC[C@H](C=O)/C=C\CCl, C8H11ClO

21
C8H11ClO
C -1.36 -0.11 1.28
H 0.31 0.73 0.31
H -1.54 -0.98 -1.44
H 3.28 -1.35 0.42
Cl -1.86 3.38 -0.66
C -1.24 1.04 -1.87
H -1.91 0.85 1.36
H -0.12 -2.28 0.25
H -0.46 2.93 -2.48
C -0.68 2.38 -1.57
H 0.95 -1.50 2.41
C 0.54 -1.41 0.24
H 0.22 2.33 -0.95
H 3.38 -1.42 2.26
C 2.77 -1.40 1.37
H -1.86 0.97 -2.76
H 1.15 -1.47 -0.67
O -1.62 -1.04 2.00
C -1.07 -0.06 -1.12
C -0.32 -0.15 0.18
C 1.44 -1.45 1.44

Harmonic vibrations (cm^-1): 19, 33, 74, 81, 104, 141, 204, 220, 303, 324, 382, 429, 492, 559, 624, 688, 717, 806, 851, 903, 928, 940, 962, 984, 1006, 1014, 1034, 1108, 1112, 1158, 1195, 1247, 1253, 1285, 1291, 1316, 1331, 1366, 1416, 1432, 1457, 1484, 1505, 1692, 1697, 1775, 2949, 3039, 3048, 3091, 3106, 3141, 3148, 3164, 3170, 3184, 3236
Zero-point energy: 4.663 eV
Entropy at 298.15 K (vibrations below 60 cm^-1 counted as 60): 450.4 J/(mol K)
Rotational constants (GHz): 1.765, 0.522, 0.482

### C=CC[C@H](C=O)/C=C/[S@](C)=O, C8H12O2S

23
C8H12O2S
H -2.03 0.00 -2.94
H 2.02 1.36 -2.35
H -1.81 0.94 0.65
O -1.85 -0.15 3.33
H 2.50 -0.32 -1.96
C 0.67 -0.35 0.96
H 3.74 0.95 -2.16
H -0.75 -1.89 1.13
C -1.90 -0.52 -0.90
H -2.79 -0.44 1.02
H 0.25 1.27 -0.38
O 3.49 0.06 0.62
C -0.72 -0.80 1.31
H -1.87 -1.59 -1.12
C 2.73 0.73 -1.83
H -0.07 -1.07 3.42
C 0.97 0.66 0.15
S 2.68 1.10 -0.07
H -2.02 1.41 -1.74
H 1.50 -0.87 1.43
C -1.86 -0.14 0.54
C -1.98 0.34 -1.92
C -0.90 -0.66 2.81

Harmonic vibrations (cm^-1): 31, 58, 71, 86, 123, 136, 164, 188, 224, 238, 265, 314, 361, 410, 445, 479, 519, 623, 673, 693, 767, 793, 841, 911, 936, 951, 955, 977, 987, 1006, 1027, 1039, 1110, 1119, 1176, 1208, 1246, 1261, 1315, 1324, 1330, 1334, 1377, 1425, 1452, 1462, 1472, 1487, 1679, 1696, 1782, 2934, 2981, 3044, 3048, 3090, 3136, 3138, 3142, 3151, 3161, 3197, 3234
Zero-point energy: 5.009 eV
Entropy at 298.15 K (vibrations below 60 cm^-1 counted as 60): 477.9 J/(mol K)
Rotational constants (GHz): 1.227, 0.570, 0.416